Conformers (calculated, gas phase, atoms numbered as in the SMILES, hydrogens last, from a machine-learned potential, ±0.1 kcal/mol):

CC(=O)Nc1[nH]nnc1NC(C)(C)C

conformer	shape	relative energy (kcal/mol)
1	C1-C2-N4-C5 -179°; C2-N4-C5-N6 2°; N8-C9-N10-C11 -78°; C9-N10-C11-C12 -62°; hydrogen bond N6-H···O3 2.14 Å	0.00
2	C1-C2-N4-C5 178°; C2-N4-C5-N6 -2°; N8-C9-N10-C11 81°; C9-N10-C11-C12 -58°; hydrogen bond N6-H···O3 2.14 Å	0.00
3	C1-C2-N4-C5 -179°; C2-N4-C5-N6 -4°; N8-C9-N10-C11 81°; C9-N10-C11-C12 64°; hydrogen bond N6-H···O3 2.14 Å	0.01

CC(=O)Nc1[nH]nnc1OC=O

conformer	shape	relative energy (kcal/mol)
1	C1-C2-N4-C5 -178°; C2-N4-C5-N6 5°; N8-C9-O10-C11 154°; C9-O10-C11-O12 4°; hydrogen bond N4-H···O12 1.93 Å; hydrogen bond N6-H···O3 2.04 Å	0.00
2	C1-C2-N4-C5 -180°; C2-N4-C5-N6 -1°; N8-C9-O10-C11 179°; C9-O10-C11-O12 0°; hydrogen bond N4-H···O12 1.88 Å; hydrogen bond N6-H···O3 2.00 Å	0.14
3	C1-C2-N4-C5 178°; C2-N4-C5-N6 1°; N8-C9-O10-C11 41°; C9-O10-C11-O12 -178°; hydrogen bond N6-H···O3 2.11 Å	3.45
4	C1-C2-N4-C5 179°; C2-N4-C5-N6 1°; N8-C9-O10-C11 1°; C9-O10-C11-O12 -180°; hydrogen bond N6-H···O3 2.11 Å	3.88

CC(=O)Nc1c(B(O)O)cc(SC(F)F)cc1C(F)(F)F

conformer	shape	relative energy (kcal/mol)
1	C1-C2-N4-C5 173°; C2-N4-C5-C6 46°; C5-C6-B7-O8 51°; C6-B7-O8-H26 -2°; C6-B7-O9-H27 19°	0.00
2	C1-C2-N4-C5 169°; C2-N4-C5-C6 36°; C5-C6-B7-O8 53°; C6-B7-O8-H26 179°; C6-B7-O9-H27 -176°	0.25
3	C1-C2-N4-C5 170°; C2-N4-C5-C6 47°; C5-C6-B7-O8 -140°; C6-B7-O8-H26 17°; C6-B7-O9-H27 -3°	0.63
4	C1-C2-N4-C5 166°; C2-N4-C5-C6 48°; C5-C6-B7-O8 51°; C6-B7-O8-H26 -4°; C6-B7-O9-H27 18°	0.85
5	C1-C2-N4-C5 9°; C2-N4-C5-C6 53°; C5-C6-B7-O8 -159°; C6-B7-O8-H26 -176°; C6-B7-O9-H27 179°	5.50

CC(=O)Nc1c(B(O)O)ccc2ncncc12

conformer	shape	relative energy (kcal/mol)
1	C1-C2-N4-C5 -168°; C2-N4-C5-C6 122°; C5-C6-B7-O8 9°; C6-B7-O8-H22 179°; C6-B7-O9-H23 -178°; hydrogen bond N4-H···O8 2.00 Å	0.00
2	C1-C2-N4-C5 175°; C2-N4-C5-C6 47°; C5-C6-B7-O8 52°; C6-B7-O8-H22 -2°; C6-B7-O9-H23 18°	1.54
3	C1-C2-N4-C5 12°; C2-N4-C5-C6 112°; C5-C6-B7-O8 15°; C6-B7-O8-H22 -180°; C6-B7-O9-H23 -178°; hydrogen bond N4-H···O8 2.12 Å	2.05

CC(=O)Nc1c(C#N)cnc(S(C)(=O)=O)c1N(C)C

conformer	shape	relative energy (kcal/mol)
1	C1-C2-N4-C5 -177°; C2-N4-C5-C6 -52°; N10-C11-S12-C13 19°; C11-C16-N17-C18 95°	0.00
2	C1-C2-N4-C5 172°; C2-N4-C5-C6 52°; N10-C11-S12-C13 -19°; C11-C16-N17-C18 44°	0.24
3	C1-C2-N4-C5 170°; C2-N4-C5-C6 47°; N10-C11-S12-C13 18°; C11-C16-N17-C18 87°	1.46
4	C1-C2-N4-C5 -7°; C2-N4-C5-C6 57°; N10-C11-S12-C13 -21°; C11-C16-N17-C18 41°	2.53

CC(=O)Nc1c(C(=O)Nc2nccs2)ccc2nnsc12

conformer	shape	relative energy (kcal/mol)
1	C1-C2-N4-C5 -175°; C2-N4-C5-C6 151°; C5-C6-C7-O8 30°; C6-C7-N9-C10 -179°; C7-N9-C10-N11 -178°; hydrogen bond N4-H···O8 1.84 Å	0.00
2	C1-C2-N4-C5 -176°; C2-N4-C5-C6 139°; C5-C6-C7-O8 141°; C6-C7-N9-C10 179°; C7-N9-C10-N11 -177°	5.14
3	C1-C2-N4-C5 6°; C2-N4-C5-C6 119°; C5-C6-C7-O8 37°; C6-C7-N9-C10 -179°; C7-N9-C10-N11 -179°; hydrogen bond N4-H···O8 2.09 Å	6.37